Computed reaction energies (gas phase, 298.15 K, ±0.6 kcal/mol)

reaction: type, reaction enthalpy (kcal/mol)
C=CCNC=CCCO + C=CC=C -> C=CCNC1CC=CCC1CCO: Diels-Alder reaction with 1,3-butadiene, -32.4
C=CCNC=CCCO + [H][H] -> CCCNC=CCCO: hydrogenation of the C=C bond, -30.0
C=CCNC=CCCO + ClCl -> C=CCNC=CCC(O)Cl + Cl: chlorination of a saturated carbon, -34.2
C=CCNC=CCCO + BrBr -> C=CCNC(Br)C(Br)CCO: addition of bromine to the C=C bond, -28.1
C=CCNC=CCCO + Cl -> CC(Cl)CNC=CCCO: addition of hydrogen chloride to the C=C bond, -18.9
C=CCNC=CCCO + Br -> C=CCNC(Br)CCCO: addition of hydrogen bromide to the C=C bond, -17.1
C=CCNC=CCCO + C -> C=CCNC=C + CCCO: exchange of groups with methane, 5.7
C=CCNC=CCCO -> C=CCNC=CCC=O + [H][H]: loss of hydrogen from the alcohol, 18.4
C=CCNC=CCO + O -> CC(O)CNC=CCO: addition of water to the C=C bond, -13.7
C=CCNC=CCO + Br -> OCC=CNCCCBr: addition of hydrogen bromide to the C=C bond, -17.9
C=CCNC=CCO + C -> C=CC + CNC=CCO: exchange of groups with methane, 3.4
C=CCNC=CCO + C=CC=C -> OCC=CNCC1CC=CCC1: Diels-Alder reaction with 1,3-butadiene, -40.1
C=CCNC=CCO + ClCl -> C=CC(Cl)NC=CCO + Cl: chlorination of a saturated carbon, -32.7
C=CCNC=CCO + Cl -> OCC=CNCCCCl: addition of hydrogen chloride to the C=C bond, -14.6
C=CCNC=CCO + O -> C=CCNC(O)CCO: addition of water to the C=C bond, -11.5
C=CCNC=CCO + BrBr -> C=CCNC(Br)C(Br)CO: addition of bromine to the C=C bond, -29.5
C=CCNC=CCOC + C=CC=C -> COCC=CNCC1CC=CCC1: Diels-Alder reaction with 1,3-butadiene, -38.5
C=CCNC=CCOC + C=CC=C -> C=CCNC1CC=CCC1COC: Diels-Alder reaction with 1,3-butadiene, -34.0
C=CCNC=CCOC + BrBr -> COCC=CNCC(Br)CBr: addition of bromine to the C=C bond, -29.8
C=CCNC=CCOC + Cl -> COCC=CNCCCCl: addition of hydrogen chloride to the C=C bond, -14.5
C=CCNC=CCOC + C -> C=CCNC=CC + COC: exchange of groups with methane, 6.1
C=CCNC=CCOC + [H][H] -> C=CCNCCCOC: hydrogenation of the C=C bond, -23.7
C=CCNC=CCOC + BrBr -> C=CCNC(Br)C(Br)COC: addition of bromine to the C=C bond, -30.7
C=CCNC=CCOC + [H][H] -> CCCNC=CCOC: hydrogenation of the C=C bond, -30.3
C=CCNC=COC + C=CC=C -> C=CCNC1CC=CCC1OC: Diels-Alder reaction with 1,3-butadiene, -36.8
C=CCNC=COC + Cl -> COC=CNCC(C)Cl: addition of hydrogen chloride to the C=C bond, -16.9
C=CCNC=COC + O -> C=CCNCC(O)OC: addition of water to the C=C bond, -15.9
C=CCNC=COC + Br -> C=CCNCC(Br)OC: addition of hydrogen bromide to the C=C bond, -16.1
C=CCNC=COC + O -> C=CCNC(O)COC: addition of water to the C=C bond, -11.7
C=CCNC=COC + C -> C=C + CCNC=COC: exchange of groups with methane, 4.9
C=CCNC=COC + BrBr -> C=CCNC(Br)C(Br)OC: addition of bromine to the C=C bond, -33.8
C=CCNC=COC + [H][H] -> CCCNC=COC: hydrogenation of the C=C bond, -30.4
C=CCNC=CP(C)C + C -> C=CC + CNC=CP(C)C: exchange of groups with methane, 3.4
C=CCNC=CP(C)C + C -> C=C + CCNC=CP(C)C: exchange of groups with methane, 4.9
C=CCNC=CP(C)C + [H][H] -> CCCNC=CP(C)C: hydrogenation of the C=C bond, -30.3
C=CCNC=CP(C)C + Br -> CC(Br)CNC=CP(C)C: addition of hydrogen bromide to the C=C bond, -20.1
C=CCNC=CP(C)C + ClCl -> C=CCNC=CP(C)CCl + Cl: chlorination of a saturated carbon, -26.6
C=CCNC=CP(C)C + Br -> C=CCNC(Br)CP(C)C: addition of hydrogen bromide to the C=C bond, -16.1
C=CCNC=CP(C)C + O -> CP(C)C=CNCCCO: addition of water to the C=C bond, -9.8
C=CCNC=CP(C)C + O -> CC(O)CNC=CP(C)C: addition of water to the C=C bond, -13.9
C=CCNC=CS(C)=O + BrBr -> C=CCNC(Br)C(Br)S(C)=O: addition of bromine to the C=C bond, -23.6
C=CCNC=CS(C)=O + C=CC=C -> C=CCNC1CC=CCC1S(C)=O: Diels-Alder reaction with 1,3-butadiene, -32.2
C=CCNC=CS(C)=O + O -> C=CCNCC(O)S(C)=O: addition of water to the C=C bond, -4.7
C=CCNC=CS(C)=O + C -> C=C + CCNC=CS(C)=O: exchange of groups with methane, 4.1
C=CCNC=CS(C)=O + Cl -> C=CCNC(Cl)CS(C)=O: addition of hydrogen chloride to the C=C bond, -12.9
C=CCNC=CS(C)=O + ClCl -> C=CC(Cl)NC=CS(C)=O + Cl: chlorination of a saturated carbon, -32.4
C=CCNC=CS(C)=O + Br -> CC(Br)CNC=CS(C)=O: addition of hydrogen bromide to the C=C bond, -18.8
C=CCNC=CS(C)=O + Cl -> CS(=O)C=CNCCCCl: addition of hydrogen chloride to the C=C bond, -17.2